Computed proton affinities (isolated molecules, 298.15 K, ±0.6 kcal/mol)

CN(C)N1CCC(O)CC1=O

ion formed: atom; proton affinity (kcal/mol)
- C[NH+](C)N1CCC(O)CC1=O: N; 229.2
- CN(C)N1CCC(O)CC1=[OH+]: O; 229.1

CN(C)N1CCC(S(C)(=O)=O)CC1=O

- C[NH+](C)N1CCC(S(C)(=O)=O)CC1=O: N; 230.3
- CN(C)N1CCC(S(C)(=O)=O)CC1=[OH+]: O; 228.5